Computed bond lengths and angles (gas phase, atoms numbered as in the SMILES, hydrogens last)

N#CC/C=N\N:

bond: length (Å)
N1#C2: 1.156
C2-C3: 1.465
C3-C4: 1.510
C4=N5: 1.277
N5-N6: 1.378
C3-H7: 1.093
C3-H8: 1.087
C4-H9: 1.080
N6-H10: 1.006
N6-H11: 1.014

angle: value (degrees)
N1-C2-C3: 177.3
C2-C3-C4: 112.5
C3-C4-N5: 124.8
C4-N5-N6: 117.2

N/N=C\B(O)O:

bond: length (Å)
N1-N2: 1.346
N2=C3: 1.296
C3-B4: 1.557
B4-O5: 1.367
B4-O6: 1.366
N1-H7: 1.011
N1-H8: 1.002
C3-H9: 1.086
O5-H10: 0.960
O6-H11: 0.957

angle: value (degrees)
N1-N2-C3: 119.4
N2-C3-B4: 129.1
C3-B4-O5: 120.7
C3-B4-O6: 122.1
O5-B4-O6: 117.2

N/N=C/Br:

bond: length (Å)
N1-N2: 1.383
N2=C3: 1.263
C3-Br4: 1.877
N1-H5: 1.007
N1-H6: 1.014
C3-H7: 1.087

angle: value (degrees)
N1-N2-C3: 116.7
N2-C3-Br4: 119.9